Calculated enthalpies of homolysis of C=CCC(O)(OC)c1ccc([N+](=O)[O-])cc1 (isolated molecules, 298.15 K, some bonds left out, machine-learned potential, ±0.6 kcal/mol):

| bond | radicals formed | enthalpy of homolysis (kcal/mol) |
| --- | --- | --- |
| C-H | C=CCC(O)(OC)c1c[c]c([N+](=O)[O-])cc1 + hydrogen atom ([H]) | 115.3 |
| C-H | C=CCC(O)(OC)c1[c]cc([N+](=O)[O-])cc1 + hydrogen atom ([H]) | 113.8 |
| C-H | [CH]=CCC(O)(OC)c1ccc([N+](=O)[O-])cc1 + hydrogen atom ([H]) | 111.2 |
| C-H | C=[C]CC(O)(OC)c1ccc([N+](=O)[O-])cc1 + hydrogen atom ([H]) | 109.0 |
| O-H | C=CCC([O])(OC)c1ccc([N+](=O)[O-])cc1 + hydrogen atom ([H]) | 108.7 |
| C-C | vinyl radical ([CH]=C) + [CH2]C(O)(OC)c1ccc([N+](=O)[O-])cc1 | 103.6 |
| C-C | C=CC[C](O)OC + O=[N+]([O-])c1cc[c]cc1 | 103.4 |
| C-H | [CH2]OC(O)(CC=C)c1ccc([N+](=O)[O-])cc1 + hydrogen atom ([H]) | 97.5 |
| C-O | C=CC[C](OC)c1ccc([N+](=O)[O-])cc1 + hydroxyl radical ([OH]) | 89.0 |
| C-H | C=C[CH]C(O)(OC)c1ccc([N+](=O)[O-])cc1 + hydrogen atom ([H]) | 88.5 |
| C-O | C=CCC([O])(O)c1ccc([N+](=O)[O-])cc1 + methyl radical ([CH3]) | 86.1 |
| C-O | C=CC[C](O)c1ccc([N+](=O)[O-])cc1 + methoxy radical (C[O]) | 78.5 |
| C-C | allyl radical ([CH2]C=C) + CO[C](O)c1ccc([N+](=O)[O-])cc1 | 63.5 |